Proton affinities (calculated, isolated molecules, 298.15 K, ±0.02 eV):

NCCCc1cccc(C(N)=O)c1

| ion formed | atom | proton affinity (eV) |
| --- | --- | --- |
| NC(=O)c1cccc(CCC[NH3+])c1 | N | 10.159 |
| NCCCc1cccc(C(N)=[OH+])c1 | O | 9.611 |

FC(F)(F)NC(=S)NC1CC1

| ion formed | atom | proton affinity (eV) |
| --- | --- | --- |
| FC(F)(F)NC(=[SH+])NC1CC1 | S | 9.174 |

CC(N)C(=O)NCS

| ion formed | atom | proton affinity (eV) |
| --- | --- | --- |
| CC([NH3+])C(=O)NCS | N | 9.521 |
| CC(N)C(=[OH+])NCS | O | 9.432 |

COCC(=N)N(C)C

| ion formed | atom | proton affinity (eV) |
| --- | --- | --- |
| COCC(=[NH2+])N(C)C | N | 10.595 |